Computed bond strengths (gas phase, 298.15 K, machine-learned potential, ±0.4 kcal/mol)

CSCSCCN:

| bond | radicals formed | bond dissociation enthalpy (kcal/mol) |
| --- | --- | --- |
| C-S | methyl radical, [CH3] + NCCSC[S] | 74.1 |
| C-S | C[S] + [CH2]SCCN | 66.9 |
| C-S | [CH2]SC + NCC[S] | 67.1 |
| C-S | CSC[S] + [CH2]CN | 75.5 |
| C-C | [CH2]SCSC + [CH2]N | 76.5 |
| C-N | [CH2]CSCSC + amino radical, [NH2] | 85.3 |
| C-H | [CH2]SCSCCN + hydrogen atom, [H] | 94.5 |
| C-H | CS[CH]SCCN + hydrogen atom, [H] | 90.2 |
| C-H | CSCS[CH]CN + hydrogen atom, [H] | 94.3 |
| C-H | CSCSC[CH]N + hydrogen atom, [H] | 89.8 |
| N-H | CSCSCC[NH] + hydrogen atom, [H] | 100.9 |

CSCSCCO:

| bond | radicals formed | bond dissociation enthalpy (kcal/mol) |
| --- | --- | --- |
| C-S | methyl radical, [CH3] + OCCSC[S] | 73.3 |
| C-S | C[S] + [CH2]SCCO | 66.8 |
| C-S | [CH2]SC + OCC[S] | 67.4 |
| C-S | CSC[S] + [CH2]CO | 76.1 |
| C-C | [CH2]SCSC + [CH2]O | 81.5 |
| C-O | [CH2]CSCSC + hydroxyl radical, [OH] | 94.6 |
| C-H | [CH2]SCSCCO + hydrogen atom, [H] | 94.7 |
| C-H | CS[CH]SCCO + hydrogen atom, [H] | 90.1 |
| C-H | CSCS[CH]CO + hydrogen atom, [H] | 95.3 |
| C-H | CSCSC[CH]O + hydrogen atom, [H] | 93.4 |
| O-H | CSCSCC[O] + hydrogen atom, [H] | 106.7 |

CSCSCF:

| bond | radicals formed | bond dissociation enthalpy (kcal/mol) |
| --- | --- | --- |
| C-S | methyl radical, [CH3] + FCSC[S] | 75.1 |
| C-S | C[S] + [CH2]SCF | 68.2 |
| C-S | [CH2]SC + FC[S] | 67.5 |
| C-S | CSC[S] + [CH2]F | 75.9 |
| C-F | [CH2]SCSC + fluorine atom, [F] | 105.5 |
| C-H | [CH2]SCSCF + hydrogen atom, [H] | 94.8 |
| C-H | CS[CH]SCF + hydrogen atom, [H] | 91.0 |
| C-H | CSCS[CH]F + hydrogen atom, [H] | 97.9 |

CSCSCN(C)C:

| bond | radicals formed | bond dissociation enthalpy (kcal/mol) |
| --- | --- | --- |
| C-S | methyl radical, [CH3] + CN(C)CSC[S] | 74.1 |
| C-S | C[S] + [CH2]SCN(C)C | 66.9 |
| C-S | [CH2]SC + CN(C)C[S] | 66.8 |
| C-S | CSC[S] + [CH2]N(C)C | 67.9 |
| C-N | [CH2]SCSC + C[N]C | 74.5 |
| C-N | C[N]CSCSC + methyl radical, [CH3] | 79.5 |
| C-H | [CH2]SCSCN(C)C + hydrogen atom, [H] | 94.4 |
| C-H | CS[CH]SCN(C)C + hydrogen atom, [H] | 90.5 |
| C-H | CSCS[CH]N(C)C + hydrogen atom, [H] | 89.9 |
| C-H | [CH2]N(C)CSCSC + hydrogen atom, [H] | 95.1 |

CSCSCOC(C)=O:

| bond | radicals formed | bond dissociation enthalpy (kcal/mol) |
| --- | --- | --- |
| C-S | methyl radical, [CH3] + CC(=O)OCSC[S] | 74.9 |
| C-S | C[S] + [CH2]SCOC(C)=O | 67.9 |
| C-S | [CH2]SC + CC(=O)OC[S] | 67.4 |
| C-S | CSC[S] + [CH2]OC(C)=O | 73.6 |
| C-O | [CH2]SCSC + CC([O])=O | 81.7 |
| C-O | CSCSC[O] + acetyl radical, C[C]=O | 97.7 |
| C-C | CSCSCO[C]=O + methyl radical, [CH3] | 94.8 |
| C-H | [CH2]SCSCOC(C)=O + hydrogen atom, [H] | 95.6 |
| C-H | CS[CH]SCOC(C)=O + hydrogen atom, [H] | 90.5 |
| C-H | CSCS[CH]OC(C)=O + hydrogen atom, [H] | 95.6 |
| C-H | [CH2]C(=O)OCSCSC + hydrogen atom, [H] | 99.9 |

CSCSCSC:

| bond | radicals formed | bond dissociation enthalpy (kcal/mol) |
| --- | --- | --- |
| C-S | methyl radical, [CH3] + CSCSC[S] | 72.8 |
| C-S | C[S] + [CH2]SCSC | 66.0 |
| C-S | [CH2]SC + CSC[S] | 66.5 |
| C-H | [CH2]SCSCSC + hydrogen atom, [H] | 92.7 |
| C-H | CS[CH]SCSC + hydrogen atom, [H] | 89.5 |

CSC[SiH3]:

| bond | radicals formed | bond dissociation enthalpy (kcal/mol) |
| --- | --- | --- |
| C-S | methyl radical, [CH3] + [SiH3]C[S] | 71.2 |
| C-S | C[S] + [CH2][SiH3] | 70.3 |
| C-Si | [CH2]SC + [SiH3] | 78.4 |
| C-H | [CH2]SC[SiH3] + hydrogen atom, [H] | 93.7 |
| C-H | CS[CH][SiH3] + hydrogen atom, [H] | 87.9 |
| Si-H | CSC[SiH2] + hydrogen atom, [H] | 92.8 |

CSCc1ccco1:

| bond | radicals formed | bond dissociation enthalpy (kcal/mol) |
| --- | --- | --- |
| C-S | methyl radical, [CH3] + [S]Cc1ccco1 | 74.9 |
| C-S | C[S] + [CH2]c1ccco1 | 57.6 |
| C-C | [CH2]SC + [c]1ccco1 | 104.2 |
| C-H | [CH2]SCc1ccco1 + hydrogen atom, [H] | 94.1 |
| C-H | CS[CH]c1ccco1 + hydrogen atom, [H] | 82.5 |
| C-H | CSCc1[c]cco1 + hydrogen atom, [H] | 119.9 |
| C-H | CSCc1c[c]co1 + hydrogen atom, [H] | 119.9 |
| C-H | CSCc1cc[c]o1 + hydrogen atom, [H] | 119.9 |